## Enthalpies of isomers, calculated (gas phase, 298.15 K)

### C13H23N5O3S (±0.3 kcal/mol)

| isomer | enthalpy above the lowest of these (kcal/mol) |
| --- | --- |
| CN[C@H]1CC[C@@H](SC[C@H](C(=O)OC)N(C)Cc2nnon2)C1 | 0.0 |
| CN[C@H]1CC[C@H](SC[C@@H](C(=O)OC)N(C)Cc2nnon2)C1 | 0.1 |
| CN[C@H]1CC[C@H](SC[C@H](C(=O)OC)N(C)Cc2nnon2)C1 | 0.4 |
| CN[C@H]1CC[C@@H](SC[C@@H](C(=O)OC)N(C)Cc2nnon2)C1 | 1.7 |

### C9H8F2O (±0.2 kcal/mol)

| isomer | enthalpy above the lowest of these (kcal/mol) |
| --- | --- |
| FC[C@H]1O[C@@H]1c1ccc(F)cc1 | 0.0 |
| FC[C@H]1O[C@H]1c1ccc(F)cc1 | 0.7 |

### C11H12O (±0.5 kcal/mol)

| isomer | enthalpy above the lowest of these (kcal/mol) |
| --- | --- |
| O=C1CCC[C@H]1c1ccccc1 | 0.0 |
| CC#C[C@H]1CC[C@H](C#CC)C1=O | 75.5 |
| C#CC[C@H]1CC[C@H](CC#C)C1=O | 78.8 |